Distorted molecules: calculated positions (Å) and forces (eV/Å, ±0.009); atoms in the order of the SMILES, hydrogens last

CC[C@H](C#N)Cc1ccc(N)cc1:

Energy above the relaxed shape: 2.368 eV

atom  x (Å)   y (Å)   z (Å)   Fx (eV/Å)  Fy (eV/Å)  Fz (eV/Å)
C1    -3.136  -0.057  1.699   4.130      -0.559     2.439
C2    -1.531  -0.207  1.588   -4.342     -6.101     2.238
C3    -1.154  -1.491  0.764   0.926      1.005      1.452
C4    -1.633  -2.744  1.341   -0.842     -0.716     0.700
N5    -2.072  -3.729  1.788   0.560      0.924      -0.421
C6    0.377   -1.577  0.571   -1.169     -1.406     -4.142
C7    0.939   -0.505  -0.308  -0.758     2.612      -0.391
C8    0.662   -0.321  -1.759  -0.165     -3.991     5.911
C9    1.141   0.733   -2.352  1.982      3.341      -4.074
C10   1.929   1.687   -1.686  -0.038     1.944      -2.197
N11   2.304   2.927   -2.475  -1.591     -3.256     -0.065
C12   2.146   1.525   -0.337  3.193      7.360      -1.609
C13   1.566   0.593   0.338   -1.166     -5.362     3.964
H14   -3.312  0.802   2.282   -0.450     1.092      0.522
H15   -3.553  0.011   0.793   -1.538     0.428      -3.452
H16   -3.549  -0.889  2.212   -0.268     -0.848     0.452
H17   -1.139  -0.402  2.574   0.157      0.414      0.468
H18   -1.127  0.570   1.177   2.382      4.536      -2.409
H19   -1.641  -1.370  -0.149  -0.624     -0.027     -1.850
H20   0.591   -2.498  -0.048  -0.288     0.333      1.126
H21   0.829   -1.649  1.494   1.214      -0.066     1.876
H22   0.203   -1.176  -2.183  -0.555     -0.304     -0.961
H23   1.075   0.832   -3.482  -0.223     -0.012     1.493
H24   3.143   3.313   -2.162  1.487      0.675      0.883
H25   2.483   2.639   -3.453  -0.333     0.231      0.860
H26   2.688   2.414   0.215   -0.931     -1.938     -1.105
H27   1.799   0.579   1.463   -0.751     -0.311     -1.708

C=C[C@H](N/C=C\F)C(F)F:

Energy above the relaxed shape: 7.028 eV

atom  x (Å)   y (Å)   z (Å)   Fx (eV/Å)  Fy (eV/Å)  Fz (eV/Å)
C1    -1.995  1.618   -0.652  5.381      -8.407     14.562
C2    -1.114  0.665   -0.857  2.667      -4.697     -4.362
C3    -0.455  -0.593  0.056   0.021      12.711     4.087
N4    0.966   -0.511  -0.038  -0.348     1.475      -0.839
C5    1.704   0.642   0.307   -6.333     3.178      -5.974
C6    2.902   0.842   0.656   -5.779     -15.077    1.867
F7    3.351   -0.333  1.316   1.127      1.069      -0.395
C8    -1.082  -1.761  -0.160  -2.066     -5.045     3.004
F9    -0.473  -2.730  0.918   -1.569     1.826      -2.711
F10   -2.406  -1.623  0.083   0.808      -0.791     -0.101
H11   -2.275  2.177   -1.251  -4.804     9.331      -9.956
H12   -2.086  1.866   0.567   -0.498     -0.568     -3.403
H13   -0.702  0.367   -2.060  -1.419     1.224      3.251
H14   -0.872  -0.098  1.154   1.065      -1.855     -2.266
H15   1.255   -1.288  0.407   2.038      -3.177     1.792
H16   1.285   1.568   -0.352  0.658      -1.919     1.928
H17   3.390   1.542   0.737   8.876      12.505     1.359
H18   -0.896  -2.146  -1.096  0.176      -1.782     -1.844